**Bonds broken and formed (computed, isolated molecules, 298.15 K, bond dissociation enthalpies in kcal/mol, ±0.6 kcal/mol)**

NCC(=O)OCC=O + ClCl (chlorine) → O=CCl + NCC(=O)OCCl; broken C-C in NCC(=O)OCC=O 81.1, Cl-Cl in ClCl (chlorine) 57.8; formed C-Cl in O=CCl 82.9, C-Cl in NCC(=O)OCCl 80.8; ΔH 138.9 - 163.7 = -24.8 kcal/mol

C#CCCC(=O)C(=O)CCC(=O)O + C (methane) → C#CCCC(C)=O + O=CCCC(=O)O; broken C-C in C#CCCC(=O)C(=O)CCC(=O)O 74.6, C-H in C (methane) 104.7; formed C-C in C#CCCC(C)=O 85.0, C-H in O=CCCC(=O)O 90.3; ΔH 179.3 - 175.3 = 4.0 kcal/mol

C=COC(C=Cc1ccc(C)cc1)C1CC1 + C (methane) → CC1CC1 (methylcyclopropane) + C=COCC=Cc1ccc(C)cc1; broken C-C in C=COC(C=Cc1ccc(C)cc1)C1CC1 78.4, C-H in C (methane) 104.7; formed C-C in CC1CC1 (methylcyclopropane) 98.5, C-H in C=COCC=Cc1ccc(C)cc1 78.4; ΔH 183.1 - 176.9 = 6.2 kcal/mol